**Calculated torsional profiles (isolated molecules, the rest relaxed at each angle, atoms numbered as in the SMILES, hydrogens last, machine-learned potential, ±0.004 eV)**

CC(=O)Oc1cc[nH]n1

C2-O4-C5-C6 angle (degrees),energy (eV)
0,0.000
15,0.000
30,0.001
45,0.006
60,0.012
75,0.016
90,0.019
105,0.028
120,0.047
135,0.078
150,0.118
165,0.162
180,0.184
195,0.162
210,0.118
225,0.078
240,0.047
255,0.028
270,0.019
285,0.016
300,0.012
315,0.006
330,0.001
345,0.000

O=C1C[C@@H](Cc2ccccc2)C(=O)O1

C3-C4-C5-C6 angle (degrees),energy (eV)
0,0.174
15,0.123
30,0.049
45,0.000
60,0.007
75,0.070
90,0.165
105,0.243
120,0.271
135,0.236
150,0.175
165,0.123
180,0.130
195,0.113
210,0.123
225,0.144
240,0.161
255,0.137
270,0.083
285,0.037
300,0.028
315,0.064
330,0.124
345,0.172

C=C/C=C(/C)C=O

C3-C4-C6-O7 angle (degrees),energy (eV)
0,0.096
15,0.101
30,0.116
45,0.149
60,0.198
75,0.252
90,0.285
105,0.268
120,0.205
135,0.129
150,0.062
165,0.016
180,0.000
195,0.016
210,0.062
225,0.129
240,0.205
255,0.268
270,0.285
285,0.252
300,0.198
315,0.149
330,0.116
345,0.101

CC[C@@H](C)Cl

C1-C2-C3-C4 angle (degrees),energy (eV)
0,0.252
15,0.219
30,0.137
45,0.061
60,0.024
75,0.032
90,0.078
105,0.139
120,0.167
135,0.134
150,0.066
165,0.010
180,0.000
195,0.044
210,0.126
225,0.207
240,0.243
255,0.210
270,0.132
285,0.062
300,0.028
315,0.045
330,0.112
345,0.201

C=Cc1ccc(F)cc1

C1-C2-C3-C4 angle (degrees),energy (eV)
0,0.000
15,0.001
30,0.012
45,0.042
60,0.089
75,0.133
90,0.153
105,0.134
120,0.088
135,0.041
150,0.012
165,0.001
180,0.000
195,0.001
210,0.012
225,0.041
240,0.088
255,0.134
270,0.153
285,0.133
300,0.089
315,0.042
330,0.012
345,0.001